Calculated bond strengths of OB(OC(F)(F)F)c1ccccc1 (isolated molecules, 298.15 K, ±2 kJ/mol):

bond	radicals formed	bond dissociation enthalpy (kJ/mol)
B-O	[OH] (hydroxyl radical) + FC(F)(F)O[B]c1ccccc1	627
B-O	O[B]c1ccccc1 + [O]C(F)(F)F	615
C-O	[O]B(O)c1ccccc1 + F[C](F)F	456
C-F	OB(O[C](F)F)c1ccccc1 + [F] (fluorine atom)	534
C-B	O[B]OC(F)(F)F + [c]1ccccc1 (phenyl radical)	497
O-H	[O]B(OC(F)(F)F)c1ccccc1 + [H] (hydrogen atom)	485
C-H	OB(OC(F)(F)F)c1[c]cccc1 + [H] (hydrogen atom)	473
C-H	OB(OC(F)(F)F)c1c[c]ccc1 + [H] (hydrogen atom)	472
C-H	OB(OC(F)(F)F)c1cc[c]cc1 + [H] (hydrogen atom)	471